Bonds broken and formed, calculated (gas phase, 298.15 K, bond dissociation enthalpies in kJ/mol, machine-learned potential, ±2 kJ/mol)

C=C(O)Cc1ccncc1 + chlorine (ClCl) -> C=C(O)CCl + Clc1ccncc1: ΔH -77.6 kJ/mol
  broken: C-C in C=C(O)Cc1ccncc1 378.8, Cl-Cl in chlorine (ClCl) 242.0
  formed: C-Cl in C=C(O)CCl 296.8, C-Cl in Clc1ccncc1 401.6